# Proton affinity by substituent (calculated, isolated molecules, 298.15 K, ±2 kJ/mol)

{"substituent": "cyclopropyl", "molecule": "COC(=O)c1ccncc1C1CC1", "product": "COC(=O)c1cc[nH+]cc1C1CC1", "proton_affinity_kj_per_mol": 940}
{"substituent": "tert-butyl", "molecule": "COC(=O)c1ccncc1C(C)(C)C", "product": "COC(=O)c1cc[nH+]cc1C(C)(C)C", "proton_affinity_kj_per_mol": 948}
{"substituent": "bromo", "molecule": "COC(=O)c1ccncc1Br", "product": "COC(=O)c1cc[nH+]cc1Br", "proton_affinity_kj_per_mol": 907}
{"substituent": "mercapto", "molecule": "COC(=O)c1ccncc1S", "product": "COC(=O)c1cc[nH+]cc1S", "proton_affinity_kj_per_mol": 924}
{"substituent": "nitro", "molecule": "COC(=O)c1ccncc1[N+](=O)[O-]", "product": "COC(=O)c1cc[nH+]cc1[N+](=O)[O-]", "proton_affinity_kj_per_mol": 870}
{"substituent": "carboxy", "molecule": "COC(=O)c1ccncc1C(=O)O", "product": "COC(=O)c1cc[nH+]cc1C(=O)O", "proton_affinity_kj_per_mol": 907}
{"substituent": "vinyl", "molecule": "C=Cc1cnccc1C(=O)OC", "product": "C=Cc1c[nH+]ccc1C(=O)OC", "proton_affinity_kj_per_mol": 932}
{"substituent": "isopropyl", "molecule": "COC(=O)c1ccncc1C(C)C", "product": "COC(=O)c1cc[nH+]cc1C(C)C", "proton_affinity_kj_per_mol": 943}
{"substituent": "formyl", "molecule": "COC(=O)c1ccncc1C=O", "product": "COC(=O)c1cc[nH+]cc1C=O", "proton_affinity_kj_per_mol": 906}
{"substituent": "trifluoromethyl", "molecule": "COC(=O)c1ccncc1C(F)(F)F", "product": "COC(=O)c1cc[nH+]cc1C(F)(F)F", "proton_affinity_kj_per_mol": 891}
{"substituent": "acetamido", "molecule": "COC(=O)c1ccncc1NC(C)=O", "product": "COC(=O)c1cc[nH+]cc1NC(C)=O", "proton_affinity_kj_per_mol": 950}
{"substituent": "H", "molecule": "COC(=O)c1ccncc1", "product": "COC(=O)c1cc[nH+]cc1", "proton_affinity_kj_per_mol": 923}
{"substituent": "fluoro", "molecule": "COC(=O)c1ccncc1F", "product": "COC(=O)c1cc[nH+]cc1F", "proton_affinity_kj_per_mol": 899}
{"substituent": "ethynyl", "molecule": "C#Cc1cnccc1C(=O)OC", "product": "C#Cc1c[nH+]ccc1C(=O)OC", "proton_affinity_kj_per_mol": 917}
{"substituent": "benzyl", "molecule": "COC(=O)c1ccncc1Cc1ccccc1", "product": "COC(=O)c1cc[nH+]cc1Cc1ccccc1", "proton_affinity_kj_per_mol": 945}
{"substituent": "amino", "molecule": "COC(=O)c1ccncc1N", "product": "COC(=O)c1cc[nH+]cc1N", "proton_affinity_kj_per_mol": 949}
{"substituent": "methoxy", "molecule": "COC(=O)c1ccncc1OC", "product": "COC(=O)c1cc[nH+]cc1OC", "proton_affinity_kj_per_mol": 935}
{"substituent": "acetyl", "molecule": "COC(=O)c1ccncc1C(C)=O", "product": "COC(=O)c1cc[nH+]cc1C(C)=O", "proton_affinity_kj_per_mol": 913}
{"substituent": "dimethylamino", "molecule": "COC(=O)c1ccncc1N(C)C", "product": "COC(=O)c1cc[nH+]cc1N(C)C", "proton_affinity_kj_per_mol": 966}
{"substituent": "methylsulfonyl", "molecule": "COC(=O)c1ccncc1S(C)(=O)=O", "product": "COC(=O)c1cc[nH+]cc1S(C)(=O)=O", "proton_affinity_kj_per_mol": 899}